A distorted molecule, computed forces (meV/Å, ±9) and positions (Å). Atoms in the order of the SMILES, hydrogens last

S=C(NCl)Nc1ccc(Cl)cc1:

Energy above the relaxed shape: 4988 meV

18
forces, positions
S 34 -633 86 0.452 3.081 0.510
C 713 6916 -2384 0.568 2.055 -0.801
N 1017 1637 2007 0.893 2.708 -2.033
Cl -596 -2289 -3291 0.565 2.065 -3.469
N -1530 -6747 2079 0.399 0.850 -1.033
C -3695 -3757 -11919 0.022 0.024 0.189
C 2328 -140 9569 -0.762 -1.155 -0.401
C 5001 7606 1222 -1.102 -2.242 0.464
C 598 -889 -206 -0.601 -2.031 1.784
Cl -726 -950 941 -0.946 -3.214 2.949
C -2731 -452 -12353 0.313 -1.091 2.185
C -539 -2742 6535 0.783 -0.148 1.176
H -3 939 1657 0.662 3.655 -2.230
H -8 1304 2115 0.410 0.377 -1.996
H -2603 425 -6725 -1.163 -1.227 -1.255
H -3501 -4236 -1359 -1.761 -2.912 0.248
H 3230 1019 10644 0.554 -0.966 3.040
H 3009 2989 1380 1.229 0.676 1.500

Bond to hydrogen, length, relaxed length, force on H away from its neighbour:
N3–H13 0.994 1.011 567
N5–H14 1.073 1.009 -2473
C7–H15 0.946 1.082 7140
C8–H16 0.964 1.080 5640
C11–H17 0.897 1.081 11155
C12–H18 0.991 1.078 4289